**Geometry of O[C@@H](c1ncc[nH]1)[C@@H]1OCO[C@@H]2CCNC[C@@H]12, C11H17N3O3 (calculated, gas phase, Å, at the energy minimum)**

Rotational constants (GHz): 1.073, 0.280, 0.235

34
O[C@@H](c1ncc[nH]1)[C@@H]1OCO[C@@H]2CCNC[C@@H]12
O -1.16 2.04 0.59
C -1.50 0.68 0.47
C -2.80 0.57 -0.27
N -3.58 1.61 -0.46
C -4.67 1.12 -1.16
C -4.52 -0.22 -1.38
N -3.32 -0.56 -0.80
C -0.38 -0.08 -0.24
O -0.74 -1.48 -0.27
C -0.15 -2.19 0.78
O 1.23 -2.33 0.61
C 1.83 -1.14 0.10
C 3.23 -1.02 0.67
C 3.88 0.26 0.16
N 3.05 1.39 0.53
C 1.74 1.33 -0.11
C 1.00 0.10 0.41
H -1.95 2.54 0.34
H -1.61 0.24 1.47
H -5.48 1.76 -1.46
H -5.13 -0.94 -1.88
H -2.84 -1.44 -0.81
H -0.34 0.23 -1.29
H -0.58 -3.19 0.78
H -0.37 -1.70 1.74
H 1.90 -1.23 -0.99
H 3.17 -0.98 1.76
H 3.81 -1.89 0.38
H 4.02 0.18 -0.93
H 4.87 0.38 0.61
H 3.51 2.26 0.28
H 1.82 1.25 -1.21
H 1.18 2.23 0.12
H 0.90 0.21 1.49